## Enthalpies of homolysis (calculated, isolated molecules, 298.15 K, some bonds left out, ±2 kJ/mol)

### CCCOC(=O)C(O)S

bond,radicals formed,enthalpy of homolysis (kJ/mol)
C-S,CCCOC(=O)[CH]O + sulfanyl radical ([SH]),250
C-O,CCCOC(=O)[CH]S + hydroxyl radical ([OH]),338
C-H,CCCOC(=O)[C](O)S + hydrogen atom ([H]),347
C-C,CCCO[C]=O + O[CH]S,358
S-H,CCCOC(=O)C(O)[S] + hydrogen atom ([H]),370
C-C,ethyl radical ([CH2]C) + [CH2]OC(=O)C(O)S,379
C-C,methyl radical ([CH3]) + [CH2]COC(=O)C(O)S,382
C-H,CC[CH]OC(=O)C(O)S + hydrogen atom ([H]),414
C-H,C[CH]COC(=O)C(O)S + hydrogen atom ([H]),415
C-H,[CH2]CCOC(=O)C(O)S + hydrogen atom ([H]),427
C-O,CCC[O] + O=[C]C(O)S,427
O-H,CCCOC(=O)C([O])S + hydrogen atom ([H]),449

### CCCOC(=O)C(O)S(C)(=O)=O

bond,radicals formed,enthalpy of homolysis (kJ/mol)
C-S,CCCOC(=O)[CH]O + C[S](=O)=O,228
C-S,CCCOC(=O)C(O)[S](=O)=O + methyl radical ([CH3]),298
C-C,CCCO[C]=O + CS(=O)(=O)[CH]O,357
C-H,CCCOC(=O)[C](O)S(C)(=O)=O + hydrogen atom ([H]),380
C-C,methyl radical ([CH3]) + [CH2]COC(=O)C(O)S(C)(=O)=O,384
C-C,ethyl radical ([CH2]C) + [CH2]OC(=O)C(O)S(C)(=O)=O,385
C-O,CCCOC(=O)[CH]S(C)(=O)=O + hydroxyl radical ([OH]),396
C-O,[CH2]CC + CS(=O)(=O)C(O)C([O])=O,402
C-H,CC[CH]OC(=O)C(O)S(C)(=O)=O + hydrogen atom ([H]),415
C-H,C[CH]COC(=O)C(O)S(C)(=O)=O + hydrogen atom ([H]),416
C-H,[CH2]CCOC(=O)C(O)S(C)(=O)=O + hydrogen atom ([H]),427
C-O,CCC[O] + CS(=O)(=O)C(O)[C]=O,437
C-H,[CH2]S(=O)(=O)C(O)C(=O)OCCC + hydrogen atom ([H]),438

### CCCOC(=O)C(O)SC

bond,radicals formed,enthalpy of homolysis (kJ/mol)
C-S,CCCOC(=O)[CH]O + C[S],245
C-S,CCCOC(=O)C(O)[S] + methyl radical ([CH3]),316
C-H,CCCOC(=O)[C](O)SC + hydrogen atom ([H]),342
C-O,CCCOC(=O)[CH]SC + hydroxyl radical ([OH]),346
C-C,CCCO[C]=O + CS[CH]O,360
C-O,[CH2]CC + CSC(O)C([O])=O,366
C-C,ethyl radical ([CH2]C) + [CH2]OC(=O)C(O)SC,378
C-C,methyl radical ([CH3]) + [CH2]COC(=O)C(O)SC,381
C-H,[CH2]SC(O)C(=O)OCCC + hydrogen atom ([H]),397
C-H,C[CH]COC(=O)C(O)SC + hydrogen atom ([H]),413
C-H,CC[CH]OC(=O)C(O)SC + hydrogen atom ([H]),413
C-H,[CH2]CCOC(=O)C(O)SC + hydrogen atom ([H]),426
C-O,CCC[O] + CSC(O)[C]=O,427
O-H,CCCOC(=O)C([O])SC + hydrogen atom ([H]),444

### CCOC(=O)C(C)O

bond,radicals formed,enthalpy of homolysis (kJ/mol)
C-C,CCOC(=O)[CH]O + methyl radical ([CH3]),320
C-H,CCOC(=O)[C](C)O + hydrogen atom ([H]),345
C-O,C[CH]C(=O)OCC + hydroxyl radical ([OH]),375
C-C,CCO[C]=O + C[CH]O,377
C-C,methyl radical ([CH3]) + [CH2]OC(=O)C(C)O,381
C-O,ethyl radical ([CH2]C) + CC(O)C([O])=O,385
C-H,C[CH]OC(=O)C(C)O + hydrogen atom ([H]),411
C-O,CC[O] + CC(O)[C]=O,425
C-H,[CH2]C(O)C(=O)OCC + hydrogen atom ([H]),430
C-H,[CH2]COC(=O)C(C)O + hydrogen atom ([H]),431
O-H,CCOC(=O)C(C)[O] + hydrogen atom ([H]),461

### CCOC(=O)C(O)Br

bond,radicals formed,enthalpy of homolysis (kJ/mol)
C-Br,CCOC(=O)[CH]O + bromine atom ([Br]),234
C-H,CCOC(=O)[C](O)Br + hydrogen atom ([H]),371
C-C,CCO[C]=O + O[CH]Br,373
C-C,methyl radical ([CH3]) + [CH2]OC(=O)C(O)Br,384
C-O,CCOC(=O)[CH]Br + hydroxyl radical ([OH]),387
C-H,C[CH]OC(=O)C(O)Br + hydrogen atom ([H]),413
C-O,CC[O] + O=[C]C(O)Br,431
C-H,[CH2]COC(=O)C(O)Br + hydrogen atom ([H]),431
O-H,CCOC(=O)C([O])Br + hydrogen atom ([H]),463

### CCOC(=O)C(O)C(=O)OC

bond,radicals formed,enthalpy of homolysis (kJ/mol)
C-C,CCO[C]=O + COC(=O)[CH]O,309
C-C,CCOC(=O)[CH]O + CO[C]=O,311
C-H,CCOC(=O)[C](O)C(=O)OC + hydrogen atom ([H]),343
C-O,CCOC(=O)C(O)C([O])=O + methyl radical ([CH3]),371
C-O,CCOC(=O)[CH]C(=O)OC + hydroxyl radical ([OH]),375
C-C,methyl radical ([CH3]) + [CH2]OC(=O)C(O)C(=O)OC,380
C-O,ethyl radical ([CH2]C) + COC(=O)C(O)C([O])=O,381
C-H,C[CH]OC(=O)C(O)C(=O)OC + hydrogen atom ([H]),411
C-O,CCOC(=O)C(O)[C]=O + methoxy radical (C[O]),416
C-O,CC[O] + COC(=O)C(O)[C]=O,417
C-H,[CH2]OC(=O)C(O)C(=O)OCC + hydrogen atom ([H]),418
C-H,[CH2]COC(=O)C(O)C(=O)OC + hydrogen atom ([H]),431
O-H,CCOC(=O)C([O])C(=O)OC + hydrogen atom ([H]),465

### CCOC(=O)C(O)C(C)C

bond,radicals formed,enthalpy of homolysis (kJ/mol)
C-C,CCOC(=O)[CH]O + isopropyl radical (C[CH]C),314
C-H,CCOC(=O)[C](O)C(C)C + hydrogen atom ([H]),350
C-C,C[CH]C(O)C(=O)OCC + methyl radical ([CH3]),376
C-C,methyl radical ([CH3]) + [CH2]OC(=O)C(O)C(C)C,381
C-O,CCOC(=O)[CH]C(C)C + hydroxyl radical ([OH]),381
C-C,CCO[C]=O + CC(C)[CH]O,381
C-O,ethyl radical ([CH2]C) + CC(C)C(O)C([O])=O,386
C-H,CCOC(=O)C(O)[C](C)C + hydrogen atom ([H]),408
C-H,C[CH]OC(=O)C(O)C(C)C + hydrogen atom ([H]),411
C-O,CC[O] + CC(C)C(O)[C]=O,427
C-H,[CH2]C(C)C(O)C(=O)OCC + hydrogen atom ([H]),429
C-H,[CH2]COC(=O)C(O)C(C)C + hydrogen atom ([H]),431
O-H,CCOC(=O)C([O])C(C)C + hydrogen atom ([H]),460

### CCOC(=O)C(O)C(F)(F)F

bond,radicals formed,enthalpy of homolysis (kJ/mol)
C-C,CCOC(=O)[CH]O + F[C](F)F,339
C-C,CCO[C]=O + O[CH]C(F)(F)F,366
C-H,CCOC(=O)[C](O)C(F)(F)F + hydrogen atom ([H]),369
C-C,methyl radical ([CH3]) + [CH2]OC(=O)C(O)C(F)(F)F,384
C-O,CCOC(=O)[CH]C(F)(F)F + hydroxyl radical ([OH]),392
C-O,ethyl radical ([CH2]C) + [O]C(=O)C(O)C(F)(F)F,395
C-H,C[CH]OC(=O)C(O)C(F)(F)F + hydrogen atom ([H]),413
C-H,[CH2]COC(=O)C(O)C(F)(F)F + hydrogen atom ([H]),431
C-O,CC[O] + O=[C]C(O)C(F)(F)F,431
O-H,CCOC(=O)C([O])C(F)(F)F + hydrogen atom ([H]),471
C-F,CCOC(=O)C(O)[C](F)F + fluorine atom ([F]),529